## Calculated conformers of C#C[C@@H](C)c1ccc(Cc2ccc3c(c2)CCC3)cc1C(=O)OC (gas phase, atoms numbered as in the SMILES, hydrogens last, from a machine-learned potential, ±0.4 kJ/mol)

conformer: shape | relative energy (kJ/mol)
1: C2-C3-C5-C6 -36°; C7-C8-C9-C10 53°; C8-C9-C10-C11 51°; C19-C20-C21-O22 -154°; C20-C21-O23-C24 -178° | 0.00
2: C2-C3-C5-C6 -33°; C7-C8-C9-C10 117°; C8-C9-C10-C11 -41°; C19-C20-C21-O22 -160°; C20-C21-O23-C24 -178° | 0.64
3: C2-C3-C5-C6 -34°; C7-C8-C9-C10 85°; C8-C9-C10-C11 -94°; C19-C20-C21-O22 -158°; C20-C21-O23-C24 -179° | 0.96
4: C2-C3-C5-C6 -34°; C7-C8-C9-C10 87°; C8-C9-C10-C11 88°; C19-C20-C21-O22 -160°; C20-C21-O23-C24 -179° | 1.29
5: C2-C3-C5-C6 -21°; C7-C8-C9-C10 -160°; C8-C9-C10-C11 77°; C19-C20-C21-O22 162°; C20-C21-O23-C24 179° | 1.44